Heats of reaction, computed (isolated molecules, 298.15 K, machine-learned potential, ±4 kJ/mol)

reaction,type,ΔH (kJ/mol),ΔG (kJ/mol)
CC(=O)Nc1cc2ccc(S)cc2o1 + ClCl ⇌ O=C(CCl)Nc1cc2ccc(S)cc2o1 + Cl,chlorination of a saturated carbon,-110,-105
CC(=O)Nc1cc2ccc(S)cc2o1 + O[N+](=O)[O-] ⇌ CC(=O)Nc1cc2ccc(S)c([N+](=O)[O-])c2o1 + O,nitration of the aromatic ring with nitric acid,-102,-92